Ring cut from copper, Cu46, calculated:

Root-mean-square spreads of the atoms along three axes (Å): as cut 5.3 × 4.9 × 0.9, relaxed 2.7 × 2.2 × 1.7

Energy released: 31.5 eV, error not measured

As cut (Å):
Cu (-7.19, -5.39, -1.80); Cu (-7.17, -3.58, 0.01); Cu (-7.20, -1.77, -1.83); Cu (-7.17, 0.01, -0.01); Cu (-7.18, 1.77, -1.79); Cu (-7.18, 3.61, 0.02); Cu (-5.41, -7.17, -1.79); Cu (-5.41, -5.37, -0.04); Cu (-5.41, -3.63, -1.80); Cu (-5.39, 1.80, -0.01); Cu (-5.39, 3.58, -1.80); Cu (-5.35, 5.41, -0.01); Cu (-3.57, -7.19, -0.02); Cu (-3.59, -5.38, -1.80); Cu (-3.61, 3.63, 0.01); Cu (-3.60, 5.40, -1.79); Cu (-3.57, 7.18, -0.00); Cu (-1.75, -8.99, -0.02); Cu (-1.80, -7.17, -1.83); Cu (-1.78, 5.41, 0.00); Cu (-1.80, 7.17, -1.75); Cu (-0.03, -8.97, -1.80); Cu (-0.00, -7.14, -0.02); Cu (-0.03, 5.39, -1.76); Cu (-0.03, 7.22, 0.01); Cu (1.81, -8.97, 0.02); Cu (1.80, -7.18, -1.78); Cu (1.75, 5.41, -0.01); Cu (1.76, 7.20, -1.78); Cu (3.62, -7.18, 0.00); Cu (3.62, -5.40, -1.79); Cu (3.57, 3.57, -0.00); Cu (3.59, 5.36, -1.79); Cu (5.41, -7.19, -1.79); Cu (5.38, -5.40, -0.02); Cu (5.38, -3.59, -1.79); Cu (5.40, -1.80, 0.01); Cu (5.38, 0.00, -1.82); Cu (5.35, 1.78, 0.02); Cu (5.38, 3.57, -1.81); Cu (5.38, 5.39, 0.02); Cu (7.20, -3.61, 0.01); Cu (7.19, -1.81, -1.79); Cu (7.20, 0.01, 0.00); Cu (7.18, 1.81, -1.76); Cu (7.20, 3.66, 0.03)

Relaxed (Å):
Cu (-2.69, -3.40, -2.75); Cu (-3.91, -3.21, -0.27); Cu (-4.23, -1.61, -2.16); Cu (-3.02, -0.78, -0.24); Cu (-4.99, 0.37, -0.88); Cu (-2.93, 1.67, -0.33); Cu (-0.71, -2.57, -4.10); Cu (-1.55, -1.30, -2.17); Cu (-2.79, -1.25, -4.16); Cu (-2.28, -1.94, 1.73); Cu (-3.19, 0.56, -2.50); Cu (-1.87, 0.57, 1.54); Cu (-2.24, -4.43, 1.30); Cu (-1.01, 0.75, -3.74); Cu (-0.67, 0.94, -1.42); Cu (-2.20, 2.75, -2.34); Cu (-0.83, 2.97, -0.10); Cu (-2.38, -5.18, -1.06); Cu (1.73, -3.06, -3.13); Cu (0.48, 1.04, 1.06); Cu (0.09, 3.02, -2.78); Cu (-0.38, -4.28, -2.38); Cu (-1.62, -3.02, -0.46); Cu (1.60, 1.19, -3.13); Cu (1.38, 3.33, 1.23); Cu (-0.10, -4.93, -0.01); Cu (1.92, -4.69, -1.38); Cu (1.40, 2.23, -0.89); Cu (1.08, 4.52, -0.97); Cu (-0.12, -3.05, 1.57); Cu (-0.57, -0.93, 0.14); Cu (1.65, -0.17, -0.90); Cu (2.55, 3.42, -2.68); Cu (2.09, -3.75, 0.92); Cu (1.65, -2.62, 3.10); Cu (0.74, -2.61, -0.93); Cu (-0.06, -0.86, 2.56); Cu (0.64, -0.94, -2.99); Cu (2.88, 1.30, 0.89); Cu (3.61, 1.38, -1.69); Cu (3.40, 3.45, -0.31); Cu (1.97, -1.28, 1.16); Cu (3.11, -2.53, -0.98); Cu (4.07, -0.48, -0.20); Cu (3.10, -0.84, -2.73); Cu (5.15, 1.75, 0.13)


Snowman cut from calcium oxide, Ca17O17, heated, 1.5 ps at each temperature:

| temperature (K) | bonds left from before heating | pieces | outcome |
| --- | --- | --- | --- |
| 300 | 98% | 1 | holds its shape |
| 700 | 98% | 1 | bends but holds |
| 1100 | 90% | 1 | bends but holds |
| 1600 | 77% | 1 | rearranges |
| 2200 | 65% | 1 | loses its order |

Relaxed (Å):
Ca (-2.40, -1.87, -0.11); O (-2.32, -1.90, 1.98); O (-2.53, 0.37, -0.12); Ca (-2.60, 0.18, 2.21); Ca (-2.49, 2.49, -0.35); Ca (0.30, -2.44, -2.93); O (-0.44, -1.94, -0.96); Ca (-0.38, -2.07, 3.06); O (-0.63, -1.89, 5.20); Ca (-0.39, -2.30, 7.29); O (0.17, -2.86, 9.32); Ca (1.31, -3.65, 10.90); O (0.34, -0.34, -3.39); Ca (-0.34, 0.34, -1.36); O (-0.81, 0.82, 3.26); Ca (-0.25, 0.26, 5.44); O (0.20, -0.19, 7.68); Ca (0.76, -0.74, 9.84); O (1.73, -1.71, 11.65); O (-0.38, 2.53, -0.13); Ca (-0.18, 2.62, 2.21); O (2.31, -2.31, -2.26); Ca (1.73, -1.74, -0.10); O (1.50, -1.50, 2.06); O (3.57, -3.56, 10.82); Ca (2.44, -0.31, -2.93); O (1.94, 0.44, -0.96); Ca (2.05, 0.39, 3.05); O (1.89, 0.63, 5.19); Ca (2.31, 0.40, 7.29); O (2.88, -0.16, 9.31); Ca (3.67, -1.31, 10.89); Ca (1.87, 2.39, -0.12); O (1.90, 2.33, 1.97)